Calculated geometry (isolated molecules, Å, at the energy minimum):

19
C6H10O3
H -3.0957 0.4655 1.7198
C -0.1301 0.0258 -0.8827
H -3.1205 -0.8927 0.5719
C 1.7121 0.5827 0.6919
H -1.6019 -0.4286 1.3737
C -1.5997 0.3094 -1.1602
C 2.5182 -0.6691 0.4481
C -2.5346 -0.0493 0.9465
H -1.6382 1.0236 -1.9846
C 0.5463 0.8901 0.1018
O 0.4304 -0.8608 -1.5073
H 1.8756 -1.5450 0.5791
H 2.4012 -0.8003 -1.4473
H 0.0268 1.7997 0.3701
H -2.0629 -0.6241 -1.4924
O -2.2899 0.8878 -0.0843
H 2.1114 1.2949 1.4044
O 3.1291 -0.6807 -0.8253
H 3.3226 -0.7289 1.1767

Structure: COCC(=O)/C=C\CO

19
C6H9BrO3
C 1.1703 0.9493 1.9187
C 0.2715 -0.7134 0.2940
O -0.5461 -1.2314 -1.8411
H -0.5276 0.7025 -1.1132
C -0.7285 -0.3221 -0.7799
H 2.1446 0.9443 1.4583
H 1.5490 -1.1265 -1.0698
C 0.9441 1.8112 3.0907
H -1.1027 0.0860 -3.3403
H -1.1450 -1.6500 -3.7251
H -0.7927 0.2311 1.9775
C 0.1639 0.1953 1.4686
Br 2.5604 2.8000 3.5969
H 0.0214 -1.7309 0.6226
O -0.0569 1.9516 3.7115
H -1.7523 -0.3757 -0.3920
O 1.5818 -0.6754 -0.2208
H -2.4084 -0.9373 -2.6983
C -1.3470 -0.9086 -2.9584

Structure: COC[C@@H](O)/C=C/C(=O)Br